Bond lengths and angles (computed, gas phase, atoms numbered as in the SMILES, hydrogens last)

COc1ccc([C@H](CCN)OC(C)=O)cc1

| bond | length (Å) |
| --- | --- |
| C1-O2 | 1.414 |
| O2-C3 | 1.359 |
| C3:C4 | 1.398 |
| C4:C5 | 1.382 |
| C5:C6 | 1.399 |
| C6-C7 | 1.501 |
| C7-C8 | 1.520 |
| C8-C9 | 1.528 |
| C9-N10 | 1.455 |
| C7-O11 | 1.451 |
| O11-C12 | 1.343 |
| C12-C13 | 1.499 |
| C12=O14 | 1.207 |
| C6:C15 | 1.386 |
| C15:C16 | 1.396 |
| C16:C3 | 1.390 |

| angle | value (degrees) |
| --- | --- |
| C1-O2-C3 | 116.9 |
| O2-C3-C4 | 115.6 |
| O2-C3-C16 | 124.5 |
| C4-C3-C16 | 119.8 |
| C3-C4-C5 | 120.1 |
| C4-C5-C6 | 120.8 |
| C5-C6-C7 | 121.1 |
| C5-C6-C15 | 118.5 |
| C7-C6-C15 | 120.5 |
| C6-C7-C8 | 112.8 |
| C6-C7-O11 | 107.7 |
| C8-C7-O11 | 108.5 |
| C7-C8-C9 | 114.4 |
| C8-C9-N10 | 116.4 |

CP(C)[C@H]1COC[C@H](S(=O)(=O)c2nnn[nH]2)C[C@H](C#N)C1

| bond | length (Å) |
| --- | --- |
| C1-P2 | 1.839 |
| P2-C3 | 1.833 |
| P2-C4 | 1.871 |
| C4-C5 | 1.528 |
| C5-O6 | 1.425 |
| O6-C7 | 1.408 |
| C7-C8 | 1.534 |
| C8-S9 | 1.794 |
| S9=O10 | 1.435 |
| S9=O11 | 1.424 |
| S9-C12 | 1.766 |
| C12:N13 | 1.311 |
| N13:N14 | 1.358 |
| N14:N15 | 1.295 |
| N15:N16 | 1.335 |
| C8-C17 | 1.525 |
| C17-C18 | 1.535 |
| C18-C19 | 1.470 |
| C19#N20 | 1.157 |
| C18-C21 | 1.543 |
| C21-C4 | 1.534 |
| N16:C12 | 1.338 |

| angle | value (degrees) |
| --- | --- |
| C1-P2-C3 | 99.8 |
| C1-P2-C4 | 101.7 |
| C3-P2-C4 | 100.3 |
| P2-C4-C5 | 106.5 |
| P2-C4-C21 | 115.3 |
| C5-C4-C21 | 113.9 |
| C4-C5-O6 | 116.0 |
| C5-O6-C7 | 115.8 |
| O6-C7-C8 | 111.2 |
| C7-C8-S9 | 109.7 |
| C7-C8-C17 | 115.6 |
| S9-C8-C17 | 109.2 |
| C8-S9-O10 | 108.6 |
| C8-S9-O11 | 109.1 |

NNc1nc(C=O)cn1CCc1cncc(C[N+](=O)[O-])n1

| bond | length (Å) |
| --- | --- |
| N1-N2 | 1.414 |
| N2-C3 | 1.384 |
| C3:N4 | 1.308 |
| N4:C5 | 1.386 |
| C5-C6 | 1.459 |
| C6=O7 | 1.214 |
| C5:C8 | 1.367 |
| C8:N9 | 1.376 |
| N9-C10 | 1.452 |
| C10-C11 | 1.533 |
| C11-C12 | 1.498 |
| C12:C13 | 1.395 |
| C13:N14 | 1.331 |
| N14:C15 | 1.332 |
| C15:C16 | 1.392 |
| C16-C17 | 1.496 |
| C17-N18 | 1.509 |
| N18=O19 | 1.221 |
| N18-O20 | 1.217 |
| C16:N21 | 1.331 |
| N9:C3 | 1.374 |
| N21:C12 | 1.333 |

| angle | value (degrees) |
| --- | --- |
| N1-N2-C3 | 116.3 |
| N2-C3-N4 | 125.2 |
| N2-C3-N9 | 122.1 |
| N4-C3-N9 | 112.6 |
| C3-N4-C5 | 104.8 |
| N4-C5-C6 | 121.4 |
| N4-C5-C8 | 110.6 |
| C6-C5-C8 | 128.0 |
| C5-C6-O7 | 124.0 |
| C5-C8-N9 | 105.9 |
| C8-N9-C10 | 125.1 |
| C8-N9-C3 | 106.2 |
| C10-N9-C3 | 128.4 |
| N9-C10-C11 | 112.4 |

CC(=O)O/C=C/C(=O)OC[S@](C)=O

| bond | length (Å) |
| --- | --- |
| C1-C2 | 1.493 |
| C2=O3 | 1.194 |
| C2-O4 | 1.380 |
| O4-C5 | 1.361 |
| C5=C6 | 1.333 |
| C6-C7 | 1.467 |
| C7=O8 | 1.202 |
| C7-O9 | 1.364 |
| O9-C10 | 1.416 |
| C10-S11 | 1.824 |
| S11-C12 | 1.795 |
| S11=O13 | 1.481 |

| angle | value (degrees) |
| --- | --- |
| C1-C2-O3 | 127.2 |
| C1-C2-O4 | 109.7 |
| O3-C2-O4 | 123.1 |
| C2-O4-C5 | 116.9 |
| O4-C5-C6 | 119.6 |
| C5-C6-C7 | 118.6 |
| C6-C7-O8 | 126.8 |
| C6-C7-O9 | 109.9 |
| O8-C7-O9 | 123.2 |
| C7-O9-C10 | 115.3 |
| O9-C10-S11 | 111.5 |
| C10-S11-C12 | 95.4 |
| C10-S11-O13 | 104.3 |
| C12-S11-O13 | 106.9 |

CC(=O)O/C=C\C(=O)OC[S@](C)=O

| bond | length (Å) |
| --- | --- |
| C1-C2 | 1.492 |
| C2=O3 | 1.196 |
| C2-O4 | 1.378 |
| O4-C5 | 1.360 |
| C5=C6 | 1.336 |
| C6-C7 | 1.473 |
| C7=O8 | 1.205 |
| C7-O9 | 1.355 |
| O9-C10 | 1.411 |
| C10-S11 | 1.820 |
| S11-C12 | 1.793 |
| S11=O13 | 1.482 |

| angle | value (degrees) |
| --- | --- |
| C1-C2-O3 | 127.9 |
| C1-C2-O4 | 109.5 |
| O3-C2-O4 | 122.6 |
| C2-O4-C5 | 117.5 |
| O4-C5-C6 | 121.2 |
| C5-C6-C7 | 125.2 |
| C6-C7-O8 | 124.3 |
| C6-C7-O9 | 111.8 |
| O8-C7-O9 | 123.8 |
| C7-O9-C10 | 116.9 |
| O9-C10-S11 | 111.9 |
| C10-S11-C12 | 96.6 |
| C10-S11-O13 | 107.9 |
| C12-S11-O13 | 106.6 |

NS(=O)(=O)[C@H]1N[C@@H](/N=N/c2cnn(C(F)F)c2Cl)[C@H](O)O1

| bond | length (Å) |
| --- | --- |
| N1-S2 | 1.629 |
| S2=O3 | 1.427 |
| S2=O4 | 1.428 |
| S2-C5 | 1.829 |
| C5-N6 | 1.436 |
| N6-C7 | 1.443 |
| C7-N8 | 1.476 |
| N8=N9 | 1.245 |
| N9-C10 | 1.395 |
| C10:C11 | 1.417 |
| C11:N12 | 1.318 |
| N12:N13 | 1.361 |
| N13-C14 | 1.425 |
| C14-F15 | 1.343 |
| C14-F16 | 1.345 |
| N13:C17 | 1.356 |
| C17-Cl18 | 1.687 |
| C7-C19 | 1.543 |
| C19-O20 | 1.380 |
| C19-O21 | 1.434 |
| O21-C5 | 1.388 |
| C17:C10 | 1.378 |

| angle | value (degrees) |
| --- | --- |
| N1-S2-O3 | 106.6 |
| N1-S2-O4 | 107.0 |
| N1-S2-C5 | 105.7 |
| O3-S2-O4 | 122.4 |
| O3-S2-C5 | 107.7 |
| O4-S2-C5 | 106.3 |
| S2-C5-N6 | 113.2 |
| S2-C5-O21 | 109.0 |
| N6-C5-O21 | 106.5 |
| C5-N6-C7 | 107.1 |
| N6-C7-N8 | 117.4 |
| N6-C7-C19 | 104.3 |
| N8-C7-C19 | 109.7 |
| C7-N8-N9 | 112.0 |